# Geometry, calculated (isolated molecules, Å, at the energy minimum)

## COC(=O)COC(=O)OC[Si](C)(C)C, C8H16O5Si

30
C8H16O5Si
H 0.741 -0.138 -4.353
C -1.892 -1.476 2.265
C 0.909 -2.277 3.251
C 0.238 1.705 0.282
O 1.329 1.352 -0.082
H -2.444 -0.815 1.597
H -0.762 3.557 -2.118
H 1.455 0.720 2.182
O -0.740 0.504 -2.290
H 0.910 3.107 -1.723
H -0.148 -1.188 -0.479
H 0.096 0.835 3.308
H 1.465 -1.620 0.077
H 0.663 1.084 -5.654
H 0.664 -1.974 4.271
O -0.356 1.417 1.426
O 0.273 1.811 -3.816
H -2.172 -1.230 3.291
H 0.684 -3.341 3.159
C -0.124 2.770 -1.727
C 0.401 -1.774 0.259
C 0.389 0.529 2.304
H -2.214 -2.499 2.066
H -0.834 0.444 -4.919
H 1.983 -2.153 3.112
C -0.243 1.548 -2.611
H 0.172 -2.828 0.091
Si -0.057 -1.288 1.995
O -0.588 2.497 -0.422
C 0.202 0.720 -4.744

Rotational constants (GHz): 1.109, 0.308, 0.276

## COC(=O)COC(=O)OCc1ccc(Cl)cc1, C11H11ClO5

28
C11H11ClO5
C -1.041 1.022 -3.202
C 0.413 -2.202 2.805
H 1.952 -1.055 0.008
O -1.504 -0.401 -1.311
O 0.357 0.633 -0.555
C -0.677 2.477 -4.984
H -1.729 1.662 -1.285
C -1.861 0.810 -1.947
C 0.585 -0.601 4.573
C 1.199 -1.679 0.483
H -2.909 0.714 -2.215
H -0.255 -2.557 4.822
C 0.199 -1.861 4.133
H 0.119 -3.182 2.453
C 1.001 -1.299 1.920
H 1.469 1.285 4.080
H -0.877 1.715 -5.733
Cl 0.326 -0.167 6.229
O -0.214 0.265 -3.626
C 1.377 -0.041 2.384
H 1.473 -2.726 0.389
C -0.316 -0.354 -0.695
O -0.033 -1.577 -0.264
O -1.389 2.179 -3.776
H -1.046 3.442 -5.309
C 1.175 0.314 3.713
H 0.391 2.516 -4.788
H 1.816 0.669 1.698

Rotational constants (GHz): 1.190, 0.143, 0.137

## COC(=O)OCB(O)O, C3H7BO5

16
C3H7BO5
O -0.207 -1.944 0.079
H -1.814 0.006 0.643
O 1.310 -1.003 -1.304
H 2.426 -2.180 -2.494
O -0.365 2.937 0.400
C -0.889 0.486 0.960
C 0.353 -0.985 -0.378
O -1.947 2.474 2.083
O 0.125 0.287 -0.049
C 1.646 -2.320 -1.755
H 2.005 -2.922 -0.926
H 0.777 -2.799 -2.198
H -0.581 -0.005 1.883
H -1.995 3.432 2.122
H 0.222 2.490 -0.214
B -1.065 2.045 1.146

Rotational constants (GHz): 4.938, 0.704, 0.621

## COC(=O)OCCC(C)=O, C6H10O4

20
C6H10O4
O -3.087 -0.027 1.012
H -2.383 2.699 -0.246
C -3.057 1.864 -0.437
H 4.739 -1.278 -0.542
H 3.951 0.301 -0.271
H -0.428 0.985 -0.199
C -1.136 0.166 -0.337
H -0.526 -0.891 1.440
C 1.667 -0.849 0.221
O 1.672 0.089 0.977
H -3.136 1.755 -1.518
C 3.969 -0.749 0.007
C -0.649 -1.075 0.376
H -4.033 2.072 -0.012
H 4.133 -0.835 1.078
C -2.492 0.606 0.167
H -1.206 -0.015 -1.412
H -1.335 -1.903 0.235
O 0.597 -1.530 -0.182
O 2.740 -1.384 -0.359

Rotational constants (GHz): 3.877, 0.529, 0.506